## Enthalpies of isomers of C8H15NO (calculated, isolated molecules, 298.15 K, ±0.009 eV)

| isomer | enthalpy above the lowest of these (eV) |
| --- | --- |
| C=C(C)/C(CCOC)=N\C | 0.088 |
| C=C(C)/C(CCOC)=N/C | 0.000 |